Computed electron affinities of radicals (isolated molecules, 298.15 K, from a machine-learned potential, ±2 kJ/mol)

radical: anion | electron affinity (kJ/mol)
CC(C)[C](O)C(=O)OC[N+](=O)[O-]: CC(C)[C-](O)C(=O)OC[N+](=O)[O-] | 174
CC(C)C([O])C(=O)OC[N+](=O)[O-]: CC(C)C([O-])C(=O)OC[N+](=O)[O-] | 266